Calculated positions (Å), a relaxed molecule. Atoms in the order of the SMILES, hydrogens last

Cc1ccc(/C=C/[C@H](O)Br)cc1

C8 [C@H]: H20, O9, Br10 anticlockwise seen from C7
C6=C7 E: C5 and C8 on opposite sides

{"atoms": ["C", "C", "C", "C", "C", "C", "C", "C", "O", "Br", "C", "C", "H", "H", "H", "H", "H", "H", "H", "H", "H", "H", "H"],
 "positions": [[-2.125, 3.546, 0.144], [-1.372, 2.254, 0.006], [-0.59, 1.761, 1.051], [0.082, 0.553, 0.941], [-0.002, -0.205, -0.231], [0.703, -1.479, -0.403], [1.736, -1.899, 0.336], [2.407, -3.211, 0.126], [1.822, -4.047, -0.791], [2.502, -4.096, 1.923], [-0.796, 0.281, -1.273], [-1.464, 1.493, -1.159], [-1.69, 4.171, 0.921], [-3.166, 3.362, 0.411], [-2.119, 4.105, -0.789], [-0.511, 2.33, 1.968], [0.663, 0.19, 1.777], [0.36, -2.101, -1.222], [2.152, -1.287, 1.125], [3.454, -3.113, -0.141], [0.899, -4.169, -0.546], [-0.879, -0.293, -2.187], [-2.065, 1.852, -1.984]]}